## Computed torsional energies (gas phase, the rest relaxed at each angle, atoms numbered as in the SMILES, hydrogens last, ±0.1 kcal/mol)

### CP(C)c1ccc([C@@H]2CO2)cc1

| C1-P2-C4-C5 angle (degrees) | energy (kcal/mol) |
| --- | --- |
| -165 | 0.3 |
| -150 | 0.2 |
| -135 | 0.1 |
| -120 | 0.1 |
| -105 | 0.3 |
| -90 | 0.3 |
| -75 | 0.2 |
| -60 | 0.3 |
| -45 | 0.5 |
| -30 | 0.4 |
| -15 | 0.2 |
| 0 | 0.2 |
| 15 | 0.3 |
| 30 | 0.2 |
| 45 | 0.0 |
| 60 | 0.0 |
| 75 | 0.2 |
| 90 | 0.2 |
| 105 | 0.2 |
| 120 | 0.2 |
| 135 | 0.5 |
| 150 | 0.4 |
| 165 | 0.2 |
| 180 | 0.2 |

### C=Cc1cccc(-c2ccccc2)c1

| C1-C2-C3-C4 angle (degrees) | energy (kcal/mol) |
| --- | --- |
| -165 | 0.0 |
| -150 | 0.3 |
| -135 | 0.9 |
| -120 | 2.0 |
| -105 | 3.1 |
| -90 | 3.6 |
| -75 | 3.1 |
| -60 | 2.1 |
| -45 | 1.0 |
| -30 | 0.3 |
| -15 | 0.0 |
| 0 | 0.0 |
| 15 | 0.0 |
| 30 | 0.3 |
| 45 | 1.0 |
| 60 | 2.1 |
| 75 | 3.1 |
| 90 | 3.6 |
| 105 | 3.1 |
| 120 | 2.0 |
| 135 | 0.9 |
| 150 | 0.3 |
| 165 | 0.0 |
| 180 | 0.0 |

### O=c1ccoc(C(F)(F)F)c1

| O5-C6-C7-F8 angle (degrees) | energy (kcal/mol) |
| --- | --- |
| -165 | 0.3 |
| -150 | 1.1 |
| -135 | 1.8 |
| -120 | 2.1 |
| -105 | 1.8 |
| -90 | 1.0 |
| -75 | 0.3 |
| -60 | 0.0 |
| -45 | 0.3 |
| -30 | 1.0 |
| -15 | 1.8 |
| 0 | 2.1 |
| 15 | 1.8 |
| 30 | 1.0 |
| 45 | 0.3 |
| 60 | 0.0 |
| 75 | 0.3 |
| 90 | 1.0 |
| 105 | 1.8 |
| 120 | 2.1 |
| 135 | 1.8 |
| 150 | 1.1 |
| 165 | 0.3 |
| 180 | 0.0 |

### O=[N+]([O-])N1C[C@@H]1O

| O1-N2-N4-C5 angle (degrees) | energy (kcal/mol) |
| --- | --- |
| -165 | 1.1 |
| -150 | 0.3 |
| -135 | 0.0 |
| -120 | 0.3 |
| -105 | 1.2 |
| -90 | 2.2 |
| -75 | 3.1 |
| -60 | 3.3 |
| -45 | 3.1 |
| -30 | 2.7 |
| -15 | 2.2 |
| 0 | 1.8 |
| 15 | 1.1 |
| 30 | 0.4 |
| 45 | 0.0 |
| 60 | 0.2 |
| 75 | 0.9 |
| 90 | 2.0 |
| 105 | 3.0 |
| 120 | 3.3 |
| 135 | 3.1 |
| 150 | 2.7 |
| 165 | 2.3 |
| 180 | 1.8 |

### C=C(C)[C@@H]1C=CC2=CC=C[C@@H]21

| C1-C2-C4-C5 angle (degrees) | energy (kcal/mol) |
| --- | --- |
| -165 | 2.9 |
| -150 | 1.3 |
| -135 | 0.2 |
| -120 | 0.0 |
| -105 | 0.6 |
| -90 | 2.0 |
| -75 | 3.8 |
| -60 | 5.4 |
| -45 | 5.8 |
| -30 | 4.5 |
| -15 | 3.1 |
| 0 | 1.9 |
| 15 | 1.2 |
| 30 | 1.2 |
| 45 | 2.1 |
| 60 | 2.7 |
| 75 | 2.5 |
| 90 | 2.1 |
| 105 | 2.2 |
| 120 | 2.9 |
| 135 | 3.9 |
| 150 | 4.7 |
| 165 | 5.1 |
| 180 | 4.4 |